Computed isomers of C6H8O5 (gas phase, 298.15 K, from a machine-learned potential, ±0.2 kcal/mol)

isomer	ΔH relative to the lowest isomer listed (kcal/mol)
O=C(O)C[C@@H](C(=O)O)[C@@H]1CO1	0.0
O=C(O)C[C@@H](C(=O)O)[C@H]1CO1	0.6